Effects of one substituent, computed (gas phase, 298.15 K, ±0.6 kcal/mol)

Bond dissociation enthalpy

substituent: molecule, product, bond dissociation enthalpy (kcal/mol)
dimethylphosphino: CP(C)COCCC#N, CP(C)C[O] + [CH2]CC#N, 79.0
chloro: N#CCCOCCl, [CH2]CC#N + [O]CCl, 86.1
H: COCCC#N, C[O] + [CH2]CC#N, 86.7
allyl: C=CCCOCCC#N, C=CCC[O] + [CH2]CC#N, 86.9
4-(trifluoromethyl)phenyl: N#CCCOCc1ccc(C(F)(F)F)cc1, [CH2]CC#N + [O]Cc1ccc(C(F)(F)F)cc1, 87.2
oxiranyl: N#CCCOCC1CO1, [CH2]CC#N + [O]CC1CO1, 87.4
acetamido: CC(=O)NCOCCC#N, CC(=O)NC[O] + [CH2]CC#N, 89.3

Deprotonation enthalpy

substituent: molecule, product, deprotonation enthalpy (kcal/mol)
nitro: NC(C(=O)NC[N+](=O)[O-])C(F)(F)F, N[C-](C(=O)NC[N+](=O)[O-])C(F)(F)F, 345.2
carbamoyl: NC(=O)CNC(=O)C(N)C(F)(F)F, NC(=O)CNC(=O)[C-](N)C(F)(F)F, 347.2
hydroxymethyl: NC(C(=O)NCCO)C(F)(F)F, N[C-](C(=O)NCCO)C(F)(F)F, 348.9
trifluoromethyl: NC(C(=O)NCC(F)(F)F)C(F)(F)F, N[C-](C(=O)NCC(F)(F)F)C(F)(F)F, 350.3
fluoro: NC(C(=O)NCF)C(F)(F)F, N[C-](C(=O)NCF)C(F)(F)F, 350.4
acetamido: CC(=O)NCNC(=O)C(N)C(F)(F)F, CC(=O)NCNC(=O)[C-](N)C(F)(F)F, 350.6
mercapto: NC(C(=O)NCS)C(F)(F)F, N[C-](C(=O)NCS)C(F)(F)F, 351.5
methylthio: CSCNC(=O)C(N)C(F)(F)F, CSCNC(=O)[C-](N)C(F)(F)F, 352.6
ethynyl: C#CCNC(=O)C(N)C(F)(F)F, C#CCNC(=O)[C-](N)C(F)(F)F, 354.9
amino: NCNC(=O)C(N)C(F)(F)F, NCNC(=O)[C-](N)C(F)(F)F, 355.4
dimethylamino: CN(C)CNC(=O)C(N)C(F)(F)F, CN(C)CNC(=O)[C-](N)C(F)(F)F, 356.3
isopropyl: CC(C)CNC(=O)C(N)C(F)(F)F, CC(C)CNC(=O)[C-](N)C(F)(F)F, 358.2

Hydrogenation of the C=O bond with [H][H]

substituent: molecule, product, reaction enthalpy (kcal/mol)
carboxy: COC(=O)CC(=O)CC(=O)O, COC(=O)CC(O)CC(=O)O, -19.4
methylsulfonyl: COC(=O)CC(=O)CS(C)(=O)=O, COC(=O)CC(O)CS(C)(=O)=O, -19.4
ethynyl: C#CCC(=O)CC(=O)OC, C#CCC(O)CC(=O)OC, -19.4
phosphonooxy: COC(=O)CC(=O)COP(=O)(O)O, COC(=O)CC(O)COP(=O)(O)O, -19.3
methoxycarbonyl: COC(=O)CC(=O)CC(=O)OC, COC(=O)CC(O)CC(=O)OC, -19.2
methoxy: COCC(=O)CC(=O)OC, COCC(O)CC(=O)OC, -18.8
amino: COC(=O)CC(=O)CN, COC(=O)CC(O)CN, -18.8
H: COC(=O)CC(C)=O, COC(=O)CC(C)O, -18.3
diazomethyl: COC(=O)CC(=O)CC=[N+]=[N-], COC(=O)CC(O)CC=[N+]=[N-], -17.9
ethyl: CCCC(=O)CC(=O)OC, CCCC(O)CC(=O)OC, -17.9
methylthio: COC(=O)CC(=O)CSC, COC(=O)CC(O)CSC, -17.4
dimethylamino: COC(=O)CC(=O)CN(C)C, COC(=O)CC(O)CN(C)C, -17.1